One bond to hydrogen stretched or pressed: computed positions (Å) and forces (eV/Å, ±0.009); atoms in the order of the SMILES, hydrogens last

molecule                    bond    relaxed length (Å)  length (Å)  force on H, away from its neighbour (eV/Å)  energy above the relaxed shape (eV)
CC(=O)CCCCS                 C5–H14  1.092               1.420       -4.332                                      0.965
CC(C)C(=O)/C=C/[C@H](O)CCl  C7–H20  1.084               0.998       3.821                                       0.152
COC(=O)CC(=S)c1ccco1        C5–H17  1.087               1.001       3.747                                       0.150

## CC(=O)CCCCS

{"atoms": ["C", "C", "O", "C", "C", "C", "C", "S", "H", "H", "H", "H", "H", "H", "H", "H", "H", "H", "H", "H"],
 "positions": [[-0.77, -1.835, 2.533], [0.023, -1.248, 1.393], [0.549, -1.947, 0.555], [0.135, 0.263, 1.363], [0.764, 0.803, 0.088], [-0.163, 0.677, -1.115], [0.492, 1.187, -2.387], [-0.586, 1.113, -3.843], [-1.81, -1.52, 2.45], [-0.711, -2.917, 2.508], [-0.396, -1.46, 3.486], [-0.862, 0.686, 1.522], [0.719, 0.55, 2.243], [1.104, 2.168, 0.28], [1.688, 0.258, -0.104], [-0.441, -0.368, -1.253], [-1.084, 1.237, -0.939], [0.751, 2.243, -2.291], [1.412, 0.644, -2.595], [-0.737, -0.216, -3.848]],
 "forces": [[0.007, 0.078, -0.012], [-0.004, -0.026, -0.011], [0.027, -0.026, -0.034], [0.043, 0.342, 0.059], [0.664, 3.25, 0.487], [0.098, 0.409, 0.041], [-0.006, 0.019, -0.024], [-0.003, -0.016, 0.007], [-0.003, -0.007, 0.003], [0.01, -0.027, -0.003], [-0.004, -0.003, -0.004], [0.021, -0.006, -0.002], [-0.014, -0.022, -0.025], [-1.0, -4.173, -0.598], [0.112, 0.309, 0.029], [0.054, -0.046, 0.069], [0.0, -0.018, 0.001], [-0.011, -0.03, 0.03], [0.01, -0.006, 0.002], [-0.003, 0.001, -0.011]]}

## CC(C)C(=O)/C=C/[C@H](O)CCl

{"atoms": ["C", "C", "C", "C", "O", "C", "C", "C", "O", "C", "Cl", "H", "H", "H", "H", "H", "H", "H", "H", "H", "H", "H", "H", "H"],
 "positions": [[-0.615, 1.623, 3.186], [-0.814, 0.623, 2.062], [-0.554, -0.811, 2.536], [0.093, 0.915, 0.884], [1.043, 1.668, 0.968], [-0.233, 0.204, -0.384], [0.519, 0.376, -1.472], [0.272, -0.293, -2.784], [-0.899, -1.07, -2.704], [1.479, -1.149, -3.132], [1.247, -1.914, -4.73], [-0.794, 2.641, 2.845], [0.408, 1.577, 3.555], [-1.294, 1.405, 4.009], [-1.842, 0.676, 1.689], [-1.237, -1.067, 3.344], [-0.686, -1.538, 1.736], [0.466, -0.899, 2.912], [-1.1, -0.441, -0.416], [1.306, 0.987, -1.417], [0.168, 0.479, -3.557], [-0.987, -1.542, -3.537], [1.598, -1.949, -2.407], [2.385, -0.553, -3.189]],
 "forces": [[0.004, 0.009, -0.017], [0.002, -0.01, 0.003], [0.005, 0.026, 0.015], [-0.03, -0.023, -0.012], [0.04, 0.026, -0.007], [-0.107, -0.077, -0.007], [-2.867, -2.228, -0.189], [-0.072, -0.014, 0.025], [0.009, -0.016, -0.034], [0.0, -0.004, 0.004], [0.001, -0.003, -0.012], [-0.001, -0.005, 0.003], [0.0, 0.002, 0.007], [-0.002, -0.004, 0.004], [-0.001, -0.004, 0.007], [-0.002, -0.002, 0.003], [-0.005, -0.014, -0.013], [-0.005, -0.002, -0.006], [-0.004, -0.001, 0.017], [3.022, 2.331, 0.182], [0.005, -0.006, 0.002], [-0.002, 0.013, 0.02], [0.001, -0.004, 0.005], [0.009, 0.006, -0.002]]}

## COC(=O)CC(=S)c1ccco1

{"atoms": ["C", "O", "C", "O", "C", "C", "S", "C", "C", "C", "C", "O", "H", "H", "H", "H", "H", "H", "H", "H"],
 "positions": [[-2.428, -2.002, 1.743], [-2.312, -0.732, 1.09], [-1.075, -0.215, 1.107], [-0.126, -0.757, 1.605], [-1.066, 1.14, 0.435], [0.33, 1.672, 0.257], [0.877, 2.956, 1.101], [1.154, 0.98, -0.699], [2.463, 1.113, -1.078], [2.702, 0.117, -2.06], [1.526, -0.552, -2.212], [0.574, -0.045, -1.4], [-1.767, -2.727, 1.274], [-3.465, -2.295, 1.627], [-2.168, -1.911, 2.794], [-1.57, 1.041, -0.528], [-1.594, 1.774, 1.001], [3.149, 1.841, -0.684], [3.618, -0.081, -2.586], [1.224, -1.372, -2.836]],
 "forces": [[0.015, -0.01, -0.005], [0.0, -0.001, 0.017], [0.044, -0.059, -0.067], [-0.003, -0.008, 0.019], [1.837, -2.232, -2.017], [0.07, -0.063, -0.072], [-0.023, 0.006, 0.011], [0.037, 0.014, -0.001], [-0.058, -0.017, -0.008], [-0.046, -0.01, -0.005], [0.031, 0.043, 0.022], [0.016, 0.002, 0.005], [-0.015, 0.014, 0.004], [0.0, 0.001, 0.005], [-0.004, 0.001, -0.005], [0.043, -0.04, -0.014], [-1.976, 2.38, 2.114], [0.018, 0.01, 0.014], [0.019, -0.007, -0.005], [-0.007, -0.024, -0.016]]}